Computed electron affinities of radicals (isolated molecules, 298.15 K, ±2 kJ/mol):

radical,anion,electron affinity (kJ/mol)
CN(C)[CH]C(=O)OCS(C)(=O)=O,CN(C)[CH-]C(=O)OCS(C)(=O)=O,178
CN(C)CC(=O)O[CH]S(C)(=O)=O,CN(C)CC(=O)O[CH-]S(C)(=O)=O,217
[CH2]S(=O)(=O)COC(=O)CN(C)C,[CH2-]S(=O)(=O)COC(=O)CN(C)C,248
[C]#CCN=CCF,[C-]#CCN=CCF,319
CN(C)CC=CC(=O)[CH]C(N)=O,CN(C)CC=CC(=O)[CH-]C(N)=O,280
CN(C)CC=CC(=O)CC([NH])=O,CN(C)CC=CC(=O)CC([NH-])=O,310
[CH2]S(=O)(=O)c1nccc(C(N)=O)n1,[CH2-]S(=O)(=O)c1nccc(C(N)=O)n1,252
CS(=O)(=O)c1nccc(C([NH])=O)n1,CS(=O)(=O)c1nccc(C([NH-])=O)n1,365
[O]N=CCNC1CCC1,[O-]N=CCNC1CCC1,168
ON=CC[N]C1CCC1,ON=CC[N-]C1CCC1,117
COCS[CH]C(N)=O,COCS[CH-]C(N)=O,181
COCSCC([NH])=O,COCSCC([NH-])=O,304
O=C([CH]O)C1CO1,O=C([CH-]O)C1CO1,157
[O]CC(=O)C1CO1,O=C(C[O-])C1CO1,244
O=C(CO)[C]1CO1,O=C(CO)[C-]1CO1,180
[CH2]C(=O)NCNC(=O)c1cccc(C(F)(F)F)c1,[CH2-]C(=O)NCNC(=O)c1cccc(C(F)(F)F)c1,214
CC(=O)[N]CNC(=O)c1cccc(C(F)(F)F)c1,CC(=O)[N-]CNC(=O)c1cccc(C(F)(F)F)c1,335
CC(=O)NC[N]C(=O)c1cccc(C(F)(F)F)c1,CC(=O)NC[N-]C(=O)c1cccc(C(F)(F)F)c1,355